**Calculated isomers (isolated molecules, 298.15 K)**

**C12H16ClN (±0.6 kcal/mol)**

isomer,enthalpy above the lowest of these (kcal/mol)
NC[C@@H](CC1CC1)c1ccc(Cl)cc1,16.6
C/N=C(\CC(C)C)c1ccc(Cl)cc1,4.2
C=C(C)[C@@H](Cl)CCc1ccc(N)cc1,0.0

**C10H18O (±0.2 kcal/mol)**

isomer,enthalpy above the lowest of these (kcal/mol)
CO[C@@H]1CC[C@@H]2CCCC[C@@H]21,1.0
CO[C@@H]1CC[C@H]2CCCC[C@H]21,0.6
CO[C@@H]1CC[C@H]2CCCC[C@@H]21,0.3
CO[C@@H]1CC[C@@H]2CCCC[C@H]21,0.0

**C6H14O2S (±0.4 kcal/mol)**

isomer,enthalpy above the lowest of these (kcal/mol)
COC[C@@H](CO)CSC,14.3
COCC[C@@H](CO)SC,13.4
CC[C@@](O)(CSC)OC,0.0

**C9H14OS (±0.2 kcal/mol)**

isomer,enthalpy above the lowest of these (kcal/mol)
O=C1CC[C@@H](S)C[C@@H]1C1CC1,0.3
O=C1CC[C@@H](S)C[C@H]1C1CC1,0.0

**C4H8BrF (±0.3 kcal/mol)**

isomer,enthalpy above the lowest of these (kcal/mol)
FCCCCBr,7.9
CC[C@@H](Br)CF,6.4
C[C@@H](Br)CCF,5.3
CC(C)(F)CBr,0.0

**C6H11NO3 (±0.5 kcal/mol)**

isomer,enthalpy above the lowest of these (kcal/mol)
NCC(=O)CCC(=O)CO,10.9
CN(C)C(=O)CC(=O)CO,7.3
COC(=O)CC(=O)N(C)C,0.0